## Electron affinities of radicals (calculated, gas phase, 298.15 K, ±2 kJ/mol)

| radical | anion | electron affinity (kJ/mol) |
| --- | --- | --- |
| CC(C)C1=N[N]C=N1 | CC(C)c1nc[n-]n1 | 315 |
| [C]#Cc1c[nH]c2cc(C)ccc12 | [C-]#Cc1c[nH]c2cc(C)ccc12 | 262 |
| C#CC1=C[N]c2cc(C)ccc21 | C#Cc1c[n-]c2cc(C)ccc12 | 251 |
| C=CC=C(CCO)C(=O)C([NH])=O | C=CC=C(CCO)C(=O)C([NH-])=O | 366 |
| [CH2]C(=O)NC1CCN(C(=O)O)CC1 | [CH2-]C(=O)NC1CCN(C(=O)O)CC1 | 172 |
| CC(=O)[N]C1CCN(C(=O)O)CC1 | CC(=O)[N-]C1CCN(C(=O)O)CC1 | 294 |
| CC(=O)NC1CCN(C([O])=O)CC1 | CC(=O)NC1CCN(C(=O)[O-])CC1 | 339 |
| [NH]C(=O)CNC(=O)CC=O | [NH-]C(=O)CNC(=O)CC=O | 349 |
| NC(=O)[CH]NC(=O)CC=O | NC(=O)[CH-]NC(=O)CC=O | 177 |
| NC(=O)C[N]C(=O)CC=O | NC(=O)C[N-]C(=O)CC=O | 350 |
| NC(=O)CNC(=O)[CH]C=O | NC(=O)CNC(=O)[CH-]C=O | 318 |